Electron affinities of radicals, computed (isolated molecules, 298.15 K, machine-learned potential, ±2 kJ/mol)

radical	anion	electron affinity (kJ/mol)
CSC1CCC[C](C#N)C1	CSC1CCC[C-](C#N)C1	145
[CH2]S(=O)c1cc(C=C)no1	C=Cc1cc(S([CH2-])=O)on1	226